Distorted molecules: calculated positions (Å), relaxed positions (Å), forces (eV/Å, ±0.009) and work on the way back, half of force times distance (eV); atoms in the order of the SMILES, hydrogens last

Br[C@@H](CCc1ccco1)c1ccncc1:

atom x y z x0 y0 z0 Fx Fy Fz work
Br1 -0.97 -3.18 -1.07 -0.97 -3.18 -1.07 0.00 0.00 0.01 0.00
C2 -0.40 -1.45 -0.35 -0.40 -1.45 -0.35 -0.01 0.01 -0.02 0.00
C3 0.60 -1.69 0.77 0.60 -1.69 0.77 -0.01 0.00 0.01 0.00
C4 1.06 -0.38 1.42 1.06 -0.38 1.42 -0.02 0.00 -0.01 0.00
C5 -0.08 0.44 1.93 -0.08 0.44 1.93 0.01 0.02 -0.01 0.00
C6 -0.53 1.69 1.65 -0.53 1.69 1.65 -0.03 0.14 -0.03 0.00
C7 -1.70 1.89 2.44 -1.70 1.89 2.44 -2.31 3.27 0.14 0.00
C8 -1.88 0.74 3.14 -1.88 0.74 3.14 -0.17 0.08 0.08 0.00
O9 -0.90 -0.16 2.84 -0.90 -0.16 2.84 -0.02 0.03 -0.01 0.00
C10 0.12 -0.59 -1.46 0.12 -0.59 -1.46 -0.03 0.01 0.00 0.00
C11 1.29 -0.91 -2.15 1.29 -0.91 -2.15 0.03 -0.03 0.00 0.00
C12 1.73 -0.05 -3.15 1.73 -0.05 -3.15 -0.01 -0.01 0.01 0.00
N13 1.10 1.08 -3.50 1.10 1.08 -3.50 0.01 0.01 -0.02 0.00
C14 -0.02 1.37 -2.84 -0.02 1.37 -2.84 -0.01 -0.01 0.02 0.00
C15 -0.55 0.57 -1.82 -0.55 0.57 -1.82 0.00 0.01 0.00 0.00
H16 -1.32 -1.02 0.05 -1.32 -1.02 0.05 0.01 0.00 0.00 0.00
H17 0.13 -2.33 1.52 0.13 -2.33 1.52 0.00 0.00 0.00 0.00
H18 1.47 -2.22 0.38 1.47 -2.22 0.38 0.01 0.00 0.00 0.00
H19 1.61 0.23 0.70 1.61 0.23 0.70 0.01 0.00 0.00 0.00
H20 1.74 -0.61 2.24 1.74 -0.61 2.24 0.01 0.00 0.01 0.00
H21 -0.07 2.38 0.95 -0.07 2.38 0.95 0.01 0.00 -0.01 0.00
H22 -2.45 2.94 2.50 -2.32 2.76 2.49 2.52 -3.57 -0.17 0.49
H23 -2.61 0.42 3.86 -2.61 0.42 3.86 0.00 0.00 0.01 0.00
H24 1.84 -1.81 -1.93 1.84 -1.81 -1.93 -0.01 0.01 -0.01 0.00
H25 2.64 -0.28 -3.69 2.64 -0.28 -3.69 0.00 0.00 0.00 0.00
H26 -0.52 2.28 -3.13 -0.52 2.28 -3.13 0.00 0.00 0.00 0.00
H27 -1.46 0.87 -1.32 -1.46 0.87 -1.32 0.01 0.00 -0.01 0.00

Sum of the work: 0.49 eV. Energy above the relaxed shape: 0.57 eV

C[S@@](=O)[C@@H]1C[C@H]1/C=C/c1ccc(F)cc1:

atom x y z x0 y0 z0 Fx Fy Fz work
C1 -0.28 -3.62 -3.58 -0.27 -3.62 -3.60 -0.65 -0.70 1.17 -0.01
S2 0.72 -3.59 -2.09 0.74 -3.56 -2.12 2.39 0.82 -0.61 0.05
O3 2.20 -3.40 -2.54 2.14 -3.37 -2.57 -2.72 -0.47 0.62 0.07
C4 0.20 -1.95 -1.59 0.18 -1.95 -1.57 -1.73 -2.10 0.22 0.02
C5 0.76 -0.78 -2.24 0.77 -0.74 -2.22 0.47 1.41 -0.01 0.03
C6 1.13 -1.17 -0.81 1.18 -1.10 -0.82 2.61 1.36 1.60 0.10
C7 0.75 -0.39 0.44 0.73 -0.35 0.37 -1.68 3.61 -1.73 0.15
C8 0.24 0.98 0.39 0.26 0.90 0.34 2.43 -6.26 -0.21 0.28
C9 -0.19 1.67 1.55 -0.22 1.67 1.50 -1.22 1.33 0.20 0.01
C10 -0.41 3.06 1.40 -0.39 3.05 1.37 1.33 0.39 -1.65 0.04
C11 -0.80 3.85 2.41 -0.82 3.83 2.43 -1.03 -2.15 3.22 0.06
C12 -1.13 3.21 3.70 -1.10 3.21 3.63 2.71 -3.57 -6.44 0.27
F13 -1.59 3.87 4.61 -1.53 3.95 4.67 -2.76 4.91 5.69 0.28
C14 -1.02 1.85 3.91 -0.96 1.84 3.80 2.00 0.91 -6.71 0.42
C15 -0.58 1.09 2.75 -0.53 1.08 2.73 0.37 0.16 1.62 -0.01
H16 -1.35 -3.55 -3.33 -1.32 -3.61 -3.32 0.40 -0.15 0.09 0.01
H17 -0.01 -2.81 -4.19 -0.01 -2.76 -4.22 0.54 1.30 -0.95 0.05
H18 -0.05 -4.54 -4.05 -0.02 -4.55 -4.12 -0.01 -0.74 -0.53 0.02
H19 -0.83 -1.89 -1.27 -0.85 -1.94 -1.24 -0.14 -0.23 -0.14 0.01
H20 1.57 -0.90 -2.94 1.50 -0.91 -2.99 -0.20 0.00 -0.05 0.01
H21 0.06 0.05 -2.37 0.10 0.10 -2.37 0.29 -0.16 -0.14 0.00
H22 2.18 -1.59 -0.79 2.16 -1.56 -0.76 -1.30 0.38 0.03 0.02
H23 0.78 -0.90 1.39 0.80 -0.88 1.31 0.17 -0.22 0.23 -0.01
H24 0.27 1.40 -0.59 0.24 1.43 -0.61 -0.17 0.68 -0.25 0.02
H25 -0.12 3.57 0.45 -0.16 3.53 0.42 -0.38 -0.76 0.71 0.01
H26 -0.96 4.87 2.25 -0.95 4.90 2.34 -0.23 1.68 0.10 0.03
H27 -1.28 1.36 4.73 -1.21 1.39 4.75 -1.12 -1.68 3.65 -0.03
H28 -0.41 0.01 2.82 -0.44 0.01 2.85 -0.39 0.23 0.29 0.01

Sum of the work: 1.90 eV. Energy above the relaxed shape: 1.90 eV

OB(O)/C=C/[C@@H]1C[C@@H]1Br:

atom x y z x0 y0 z0 Fx Fy Fz work
O1 2.36 1.27 2.67 2.36 1.27 2.67 -0.16 0.03 -0.16 0.00
B2 1.65 0.38 1.90 1.65 0.38 1.90 0.82 -0.96 0.84 0.00
O3 1.86 -0.94 2.12 1.86 -0.94 2.12 0.21 -0.13 0.23 0.00
C4 0.66 0.72 0.83 0.64 0.82 0.81 -0.43 5.78 -0.11 0.29
C5 0.00 -0.07 0.04 0.00 -0.07 0.04 -0.91 -2.44 -1.19 0.00
C6 -0.97 0.28 -1.01 -0.97 0.28 -1.01 0.05 0.15 0.08 0.00
C7 -2.15 -0.65 -1.26 -2.15 -0.65 -1.26 0.04 0.00 0.02 0.00
C8 -1.08 -0.52 -2.28 -1.08 -0.52 -2.28 0.01 -0.02 0.04 0.00
Br9 0.10 -1.98 -2.63 0.10 -1.98 -2.63 0.00 0.00 -0.01 0.00
H10 2.16 2.19 2.46 2.16 2.19 2.46 -0.01 0.04 -0.01 0.00
H11 2.51 -1.09 2.81 2.51 -1.09 2.81 0.02 -0.05 0.02 0.00
H12 0.43 1.87 0.64 0.43 1.87 0.64 0.54 -2.24 0.46 0.00
H13 0.20 -1.13 0.18 0.20 -1.13 0.18 -0.18 -0.23 -0.21 0.00
H14 -1.16 1.34 -1.13 -1.16 1.34 -1.13 0.01 0.03 0.01 0.00
H15 -3.11 -0.22 -1.47 -3.11 -0.22 -1.47 0.01 0.01 0.00 0.00
H16 -2.16 -1.56 -0.68 -2.16 -1.56 -0.68 0.00 0.00 0.00 0.00
H17 -1.29 0.02 -3.19 -1.29 0.02 -3.19 0.01 0.01 0.00 0.00

Sum of the work: 0.29 eV. Energy above the relaxed shape: 0.33 eV

C=Cc1cccnc1-c1ccc(OC)cc1:

atom x y z x0 y0 z0 Fx Fy Fz work
C1 0.80 3.57 -0.49 0.79 3.56 -0.51 0.84 0.32 -1.21 0.01
C2 0.85 2.36 0.06 0.83 2.35 0.05 0.13 -0.42 0.18 0.00
C3 1.88 1.33 -0.23 1.84 1.33 -0.25 -2.89 -0.65 0.55 0.05
C4 3.14 1.67 -0.53 3.15 1.71 -0.56 2.20 2.65 -0.75 0.08
C5 4.12 0.74 -0.76 4.12 0.75 -0.77 0.42 0.40 -0.12 0.00
C6 3.78 -0.58 -0.62 3.77 -0.58 -0.61 1.02 -0.22 -0.09 -0.01
N7 2.56 -0.97 -0.33 2.53 -0.98 -0.31 -2.00 -0.17 0.43 0.04
C8 1.58 -0.04 -0.15 1.58 -0.05 -0.15 -0.03 -1.31 0.30 0.01
C9 0.19 -0.61 0.16 0.23 -0.59 0.14 2.78 0.53 -0.24 0.06
C10 -0.92 -0.05 -0.44 -0.92 -0.08 -0.45 -0.99 -0.46 -0.21 0.01
C11 -2.16 -0.64 -0.23 -2.18 -0.63 -0.20 0.54 -1.08 1.86 0.02
C12 -2.27 -1.72 0.72 -2.29 -1.70 0.67 -0.99 1.70 -2.46 0.09
O13 -3.44 -2.33 0.98 -3.46 -2.31 1.00 -0.31 -0.41 0.55 0.00
C14 -4.62 -1.82 0.41 -4.63 -1.80 0.40 0.40 1.06 -0.15 0.01
C15 -1.15 -2.24 1.28 -1.14 -2.23 1.27 1.37 -1.75 1.55 -0.01
C16 0.11 -1.74 0.99 0.10 -1.69 1.00 -0.78 1.03 -0.19 0.03
H17 1.51 3.83 -1.30 1.49 3.86 -1.28 -0.51 -0.10 0.74 0.01
H18 0.05 4.30 -0.25 0.03 4.28 -0.23 -0.18 0.04 0.15 0.00
H19 0.08 2.07 0.77 0.07 2.08 0.77 -0.03 0.00 0.16 0.00
H20 3.37 2.77 -0.61 3.40 2.76 -0.61 -0.05 -1.14 0.14 0.00
H21 5.13 1.03 -1.01 5.14 1.02 -1.01 0.09 0.04 -0.02 0.00
H22 4.54 -1.34 -0.72 4.50 -1.37 -0.72 -0.23 -0.07 -0.02 0.01
H23 -0.85 0.78 -1.12 -0.84 0.75 -1.15 0.18 0.03 0.04 0.00
H24 -3.01 -0.22 -0.68 -3.04 -0.22 -0.69 -0.88 0.32 -0.53 0.02
H25 -5.44 -2.42 0.76 -5.45 -2.41 0.79 -0.14 -0.10 0.22 0.00
H26 -4.75 -0.74 0.70 -4.79 -0.76 0.68 -0.09 -0.80 -0.21 0.01
H27 -4.57 -1.89 -0.68 -4.59 -1.89 -0.68 -0.05 0.07 -0.02 0.00
H28 -1.26 -3.09 1.99 -1.25 -3.07 1.94 0.06 0.77 -0.66 0.02
H29 1.01 -2.11 1.44 0.99 -2.11 1.45 0.10 -0.28 0.01 0.00

Sum of the work: 0.46 eV. Energy above the relaxed shape: 0.44 eV